Reaction enthalpies from bond strengths, computed (isolated molecules, 298.15 K, bond dissociation enthalpies in kcal/mol, ±0.5 kcal/mol)

NCC1CC(Br)C(=O)O1 + hydrogen sulfide, S -> NCC1CC(S)C(=O)O1 + hydrogen bromide, Br
Broken: C-Br in NCC1CC(Br)C(=O)O1 62.5, S-H in hydrogen sulfide, S 90.9
Formed: C-S in NCC1CC(S)C(=O)O1 68.2, Br-H in hydrogen bromide, Br 87.2
ΔH = 153.4 - 155.4 = -2.0 kcal/mol

NCC1CC(C(=O)O)OC1=O + methane, C -> ethylamine, CCN + O=C1CCC(C(=O)O)O1
Broken: C-C in NCC1CC(C(=O)O)OC1=O 79.3, C-H in methane, C 104.7
Formed: C-C in ethylamine, CCN 82.5, C-H in O=C1CCC(C(=O)O)O1 95.4
ΔH = 184.0 - 177.9 = 6.1 kcal/mol